## Proton affinities (computed, gas phase, 298.15 K, ±0.02 eV)

### CC(=O)NC1CCN(C(=O)O)C(=O)C1

| ion formed | atom | proton affinity (eV) |
| --- | --- | --- |
| CC(=O)NC1CCN(C(=O)O)C(=[OH+])C1 | O | 9.469 |
| CC(=O)NC1CCN(C(O)=[OH+])C(=O)C1 | O | 9.325 |
| CC(=[OH+])NC1CCN(C(=O)O)C(=O)C1 | O | 8.917 |

### C#Cc1ccc(CN)cc1

| ion formed | atom | proton affinity (eV) |
| --- | --- | --- |
| C#Cc1ccc(C[NH3+])cc1 | N | 9.504 |